**Isomers (computed, isolated molecules, 298.15 K, ±1.4 kJ/mol)**

C17H18N2O5:

{"isomer": "CCOCOc1c(O)cc(C(=O)OC)cc1/N=N/c1ccccc1", "enthalpy_above_the_lowest_of_these_kj_per_mol": 0.0}
{"isomer": "CCOCOc1c(O)cc(C(=O)OC)cc1/N=N\\c1ccccc1", "enthalpy_above_the_lowest_of_these_kj_per_mol": 43.9}

C12H19N3O6S3:

{"isomer": "CCO[C@H]1[C@H](/C=N\\O)[C@@]2(SCC(=O)O)NCSC[C@H]2S[C@H]1[N+](=O)[O-]", "enthalpy_above_the_lowest_of_these_kj_per_mol": 0.0}
{"isomer": "CCO[C@H]1[C@H]([N+](=O)[O-])S[C@H]2CSCN[C@@]2(SCC(=O)O)[C@@H]1/C=N/O", "enthalpy_above_the_lowest_of_these_kj_per_mol": 8.4}
{"isomer": "CCO[C@H]1[C@H]([N+](=O)[O-])S[C@H]2CSCN[C@]2(SCC(=O)O)[C@@H]1/C=N/O", "enthalpy_above_the_lowest_of_these_kj_per_mol": 13.8}
{"isomer": "CCO[C@H]1[C@@H]([N+](=O)[O-])S[C@@H]2CSCN[C@]2(SCC(=O)O)[C@H]1/C=N/O", "enthalpy_above_the_lowest_of_these_kj_per_mol": 14.8}

C7H10N2O2:

{"isomer": "O/N=C\\CCOc1ccc[nH]1", "enthalpy_above_the_lowest_of_these_kj_per_mol": 0.0}
{"isomer": "O/N=C/CCOc1ccc[nH]1", "enthalpy_above_the_lowest_of_these_kj_per_mol": 0.3}